Distorted molecules, calculated forces (eV/Å, ±0.009) and positions (Å). Atoms in the order of the SMILES, hydrogens last

## C=C(C)c1cccc(Cc2ccccc2)c1

Energy above the relaxed shape: 6.529 eV

Forces:
C1 5.953 -0.274 -0.096
C2 -4.150 2.450 2.288
C3 -0.537 3.537 -5.729
C4 7.283 2.935 1.462
C5 3.801 -5.572 -3.260
C6 -4.976 -3.234 -8.139
C7 -1.386 5.112 9.808
C8 -3.749 2.877 0.774
C9 7.691 -6.134 -0.391
C10 -4.788 4.247 -6.169
C11 3.399 -0.322 3.003
C12 -5.050 -0.915 -5.758
C13 -3.992 -6.896 1.217
C14 2.602 3.016 -0.647
C15 -1.062 -3.134 1.626
C16 0.668 -1.453 1.177
H17 -1.347 0.344 0.006
H18 -3.771 -2.935 -1.629
H19 0.846 -0.701 0.415
H20 0.477 -0.391 4.507
H21 -0.315 -2.197 0.340
H22 -0.908 0.861 -0.296
H23 0.867 0.394 1.477
H24 1.229 -0.004 -0.654
H25 -0.382 0.886 -0.908
H26 -6.177 2.092 -0.458
H27 0.764 1.056 0.662
H28 4.521 1.018 5.345
H29 2.601 4.305 -0.213
H30 -0.861 -1.071 0.472
H31 1.043 0.316 0.322
H32 -0.289 -0.216 -0.558

Positions:
C1 1.671 -3.456 -2.020
C2 1.501 -2.339 -1.411
C3 2.572 -1.508 -0.830
C4 -0.060 -1.912 -1.107
C5 -1.047 -1.967 -1.970
C6 -2.274 -1.738 -1.582
C7 -2.532 -0.928 -0.675
C8 -1.400 -0.576 0.245
C9 -1.712 0.482 1.538
C10 -0.664 1.501 1.522
C11 0.138 1.838 2.470
C12 1.014 2.989 2.424
C13 0.916 3.954 1.401
C14 -0.123 3.695 0.416
C15 -0.855 2.576 0.402
C16 -0.156 -0.940 -0.078
H17 2.721 -3.842 -2.175
H18 0.915 -4.003 -2.303
H19 3.476 -1.682 -1.377
H20 2.645 -1.361 0.143
H21 2.448 -0.353 -1.146
H22 -0.777 -2.726 -2.734
H23 -3.071 -2.056 -2.348
H24 -3.573 -0.709 -0.303
H25 -1.534 -0.201 2.439
H26 -2.658 0.565 1.421
H27 0.136 1.010 3.198
H28 1.608 3.129 3.147
H29 1.480 4.731 1.579
H30 -0.112 4.507 -0.357
H31 -1.710 2.384 -0.286
H32 0.663 -0.664 0.603

## COCC[C@H](O)[C@@H]1CO1

Energy above the relaxed shape: 1.141 eV

Forces:
C1 -0.003 -0.030 -0.021
O2 0.055 0.086 0.057
C3 -0.966 -0.333 0.020
C4 -0.904 -1.565 -0.793
C5 0.715 7.860 4.743
O6 -0.170 -1.526 -1.363
C7 0.198 -1.327 -0.366
C8 -0.147 0.050 -0.187
O9 0.732 -0.902 0.185
H10 0.013 0.016 0.010
H11 -0.001 0.004 -0.003
H12 0.006 -0.004 0.004
H13 -0.016 -0.141 -0.062
H14 0.012 0.018 0.018
H15 0.215 0.032 -0.013
H16 0.325 0.050 -0.033
H17 -0.226 -2.665 -1.000
H18 0.310 0.148 -1.106
H19 -0.142 0.183 -0.107
H20 -0.040 0.035 0.018
H21 0.034 0.010 -0.001

Positions:
C1 -0.931 -1.744 -1.870
O2 -1.017 -0.434 -1.349
C3 -1.423 -0.438 0.011
C4 -1.201 0.945 0.590
C5 0.243 1.212 0.451
O6 0.707 1.626 -0.764
C7 1.161 0.450 1.300
C8 2.542 0.229 0.889
O9 1.529 -0.751 0.616
H10 -1.900 -2.248 -1.813
H11 -0.187 -2.327 -1.323
H12 -0.635 -1.658 -2.912
H13 -2.481 -0.715 0.075
H14 -0.840 -1.183 0.561
H15 -1.804 1.673 0.045
H16 -1.548 0.940 1.626
H17 0.324 2.368 1.067
H18 0.360 0.892 -1.289
H19 0.907 0.298 2.346
H20 3.275 -0.075 1.626
H21 2.903 0.750 0.015